A distorted molecule: computed positions (Å) and forces (eV/Å, ±0.009); atoms in the order of the SMILES, hydrogens last

**COCC/C=C\F**

Energy above the relaxed shape: 1.34 eV

16
positions, forces
C 0.50 2.53 -0.73 0.58 -1.53 -1.76
O -0.06 1.19 -0.87 -0.59 0.24 2.14
C -0.43 0.64 0.49 1.72 2.55 -1.24
C -0.93 -0.76 0.30 0.30 -0.33 2.88
C 0.08 -1.74 -0.30 -4.64 9.99 -4.49
C 0.55 -2.71 0.21 2.19 -8.78 6.27
F 0.12 -3.22 1.48 0.55 1.01 -1.50
H -0.18 3.21 -0.20 0.20 -0.14 -0.24
H 0.63 2.76 -1.84 -0.01 0.44 1.76
H 1.50 2.46 -0.23 -0.96 0.29 -0.39
H -1.10 1.42 1.00 0.44 -1.61 -0.82
H 0.53 0.69 1.05 -0.44 -0.36 0.04
H -1.18 -1.08 1.35 0.07 0.03 -1.25
H -1.84 -0.64 -0.23 -0.82 -0.53 -0.87
H 0.41 -1.41 -1.28 0.20 -0.41 0.10
H 1.18 -3.42 -0.20 1.23 -0.85 -0.64